Calculated positions (Å) and forces (meV/Å, ±9), distorted molecules. Atoms in the order of the SMILES, hydrogens last

# COC/C(=N\CS)OC

Energy above the relaxed shape: 4903 meV

atom x y z Fx Fy Fz
C1 -1.002 -0.111 -2.134 5763 -4522 -5378
O2 -1.698 0.044 -1.112 -4833 1143 8116
C3 -1.182 1.016 -0.268 -568 2600 3691
C4 0.104 0.636 0.359 4147 -1429 2444
N5 0.306 -0.416 1.090 1301 2290 -2001
C6 -0.700 -1.357 1.242 -3427 -1505 2853
S7 -0.661 -2.844 0.024 1935 593 2302
O8 1.281 1.580 0.288 -14056 1649 -5643
C9 2.391 1.257 0.679 6000 1444 7834
H10 -1.476 -0.800 -2.801 -475 -337 -557
H11 0.062 -0.612 -2.008 -1541 1032 228
H12 -0.899 0.783 -2.572 1015 3287 -2538
H13 -1.884 1.280 0.828 1437 -1057 -3698
H14 -0.923 2.011 -0.681 -964 -408 -634
H15 -1.823 -0.910 1.074 2556 -1238 582
H16 -0.578 -1.750 2.474 -670 732 -3798
H17 0.516 -3.372 0.662 -1641 592 -1080
H18 2.261 1.096 1.810 1348 87 -740
H19 2.766 0.428 0.337 2249 -4809 -2233
H20 3.048 2.104 0.482 425 -141 249

# BrC1=CCC[C@H]1[C@@H]1CO1

Energy above the relaxed shape: 6252 meV

atom x y z Fx Fy Fz
Br1 2.042 -0.370 2.233 -1167 -84 -1459
C2 0.589 -0.692 0.782 4584 -575 9209
C3 -0.415 -1.376 1.119 -3827 -2187 1288
C4 -1.255 -1.328 -0.164 2236 -6117 1642
C5 -0.190 -1.011 -1.184 -2908 1656 3455
C6 0.595 -0.096 -0.389 8842 -4436 -6156
C7 0.492 1.199 -0.518 -1944 8634 -7230
C8 0.335 2.241 0.324 -2424 4402 8066
O9 -0.995 1.790 -0.242 3319 -193 538
H10 -0.731 -1.706 2.125 402 -34 -940
H11 -2.089 -0.897 0.156 -3397 3482 -150
H12 -1.645 -2.333 -0.331 147 -407 -231
H13 0.213 -1.789 -1.633 2319 -3782 -1077
H14 -0.739 -0.590 -1.849 -2743 3491 -5031
H15 1.867 -0.282 -0.812 -2874 602 829
H16 0.757 1.741 -1.508 -373 -2016 916
H17 0.483 3.445 0.275 236 -3275 -757
H18 0.433 1.948 1.518 -429 840 -2912